Conformers, calculated (isolated molecules, atoms numbered as in the SMILES, hydrogens last, ±0.1 kcal/mol)

Sc1ccc(Br)[nH]1

| conformer | shape | ΔE (kcal/mol) |
| --- | --- | --- |
| 1 | H8-S1-C2-C3 -96° | 0.00 |
| 2 | H8-S1-C2-C3 0° | 3.43 |

Sc1ccc([C@@H]2CO2)[nH]1

| conformer | shape | ΔE (kcal/mol) |
| --- | --- | --- |
| 1 | H10-S1-C2-C3 -93°; C4-C5-C6-C7 -127° | 0.00 |
| 2 | H10-S1-C2-C3 98°; C4-C5-C6-C7 -127° | 0.03 |
| 3 | H10-S1-C2-C3 -95°; C4-C5-C6-C7 52° | 2.30 |
| 4 | H10-S1-C2-C3 95°; C4-C5-C6-C7 32° | 2.36 |

[SiH3]c1ccc(Cc2ccccc2)[nH]1

| conformer | shape | ΔE (kcal/mol) |
| --- | --- | --- |
| 1 | C4-C5-C6-C7 146°; C5-C6-C7-C8 109° | 0.00 |
| 2 | C4-C5-C6-C7 -10°; C5-C6-C7-C8 94° | 1.07 |
| 3 | C4-C5-C6-C7 81°; C5-C6-C7-C8 -102° | 1.93 |
| 4 | C4-C5-C6-C7 52°; C5-C6-C7-C8 65° | 2.04 |

c1cc(C2CC2)[nH]c1C1CC1

| conformer | shape | ΔE (kcal/mol) |
| --- | --- | --- |
| 1 | C2-C3-C4-C5 30°; N7-C8-C9-C10 80° | 0.00 |
| 2 | C2-C3-C4-C5 101°; N7-C8-C9-C10 -79° | 0.01 |
| 3 | C2-C3-C4-C5 -153°; N7-C8-C9-C10 146° | 0.92 |

c1cc(C2CC2)[nH]c1C1CCC1

| conformer | shape | ΔE (kcal/mol) |
| --- | --- | --- |
| 1 | C2-C3-C4-C5 35°; N7-C8-C9-C10 58° | 0.00 |
| 2 | C2-C3-C4-C5 -101°; N7-C8-C9-C10 75° | 0.20 |
| 3 | C2-C3-C4-C5 -30°; N7-C8-C9-C10 -138° | 0.49 |
| 4 | C2-C3-C4-C5 -144°; N7-C8-C9-C10 54° | 0.87 |

c1cc([C@@H]2CO2)[nH]c1C1CCC1

| conformer | shape | ΔE (kcal/mol) |
| --- | --- | --- |
| 1 | C2-C3-C4-C5 -125°; N7-C8-C9-C10 60° | 0.00 |
| 2 | C2-C3-C4-C5 -127°; N7-C8-C9-C10 -74° | 0.24 |
| 3 | C2-C3-C4-C5 -128°; N7-C8-C9-C10 -172° | 0.27 |
| 4 | C2-C3-C4-C5 -129°; N7-C8-C9-C10 141° | 0.49 |
| 5 | C2-C3-C4-C5 -128°; N7-C8-C9-C10 -173° | 1.08 |